Conformers, calculated (gas phase, atoms numbered as in the SMILES, hydrogens last, ±0.1 kcal/mol):

**CC(=O)Nc1ncccc1[Si](C)(C)C**

| conformer | shape | ΔE (kcal/mol) |
| --- | --- | --- |
| 1 | C1-C2-N4-C5 -164°; C2-N4-C5-N6 128°; C9-C10-Si11-C12 155° | 0.00 |
| 2 | C1-C2-N4-C5 4°; C2-N4-C5-N6 22°; C9-C10-Si11-C12 120° | 0.55 |
| 3 | C1-C2-N4-C5 -1°; C2-N4-C5-N6 2°; C9-C10-Si11-C12 -120° | 0.63 |

**CC(=O)Oc1cccnc1B(O)O**

| conformer | shape | ΔE (kcal/mol) |
| --- | --- | --- |
| 1 | C1-C2-O4-C5 172°; C2-O4-C5-C6 109°; N9-C10-B11-O12 -2°; C10-B11-O12-H20 0°; C10-B11-O13-H21 180°; hydrogen bond O12-H···N9 2.15 Å | 0.00 |
| 2 | C1-C2-O4-C5 177°; C2-O4-C5-C6 54°; N9-C10-B11-O12 174°; C10-B11-O12-H20 -2°; C10-B11-O13-H21 1°; hydrogen bond O13-H···N9 2.18 Å | 1.68 |
| 3 | C1-C2-O4-C5 179°; C2-O4-C5-C6 55°; N9-C10-B11-O12 175°; C10-B11-O12-H20 -1°; C10-B11-O13-H21 1°; hydrogen bond O13-H···N9 2.18 Å | 2.20 |